Calculated bond strengths (gas phase, 298.15 K, from a machine-learned potential, ±0.5 kcal/mol)

**COc1ccc(C2COC(=O)C2OC)cc1**

{"bond": "C-O", "radicals_formed": "methyl radical, [CH3] + COC1C(=O)OCC1c1ccc([O])cc1", "bond_dissociation_enthalpy_kcal_per_mol": 65.3}
{"bond": "C-O", "radicals_formed": "COc1ccc(C2[CH]C(=O)OC2)cc1 + methoxy radical, C[O]", "bond_dissociation_enthalpy_kcal_per_mol": 79.8}
{"bond": "C-O", "radicals_formed": "COc1ccc(C2COC(=O)C2[O])cc1 + methyl radical, [CH3]", "bond_dissociation_enthalpy_kcal_per_mol": 84.4}
{"bond": "C-H", "radicals_formed": "CO[C]1C(=O)OCC1c1ccc(OC)cc1 + hydrogen atom, [H]", "bond_dissociation_enthalpy_kcal_per_mol": 86.6}
{"bond": "C-H", "radicals_formed": "COc1ccc([C]2COC(=O)C2OC)cc1 + hydrogen atom, [H]", "bond_dissociation_enthalpy_kcal_per_mol": 86.8}
{"bond": "C-H", "radicals_formed": "COc1ccc(C2[CH]OC(=O)C2OC)cc1 + hydrogen atom, [H]", "bond_dissociation_enthalpy_kcal_per_mol": 97.2}
{"bond": "C-H", "radicals_formed": "[CH2]OC1C(=O)OCC1c1ccc(OC)cc1 + hydrogen atom, [H]", "bond_dissociation_enthalpy_kcal_per_mol": 97.5}
{"bond": "C-H", "radicals_formed": "[CH2]Oc1ccc(C2COC(=O)C2OC)cc1 + hydrogen atom, [H]", "bond_dissociation_enthalpy_kcal_per_mol": 97.8}
{"bond": "C-O", "radicals_formed": "methoxy radical, C[O] + COC1C(=O)OCC1c1cc[c]cc1", "bond_dissociation_enthalpy_kcal_per_mol": 102.3}
{"bond": "C-C", "radicals_formed": "COc1cc[c]cc1 + COC1[CH]COC1=O", "bond_dissociation_enthalpy_kcal_per_mol": 104.1}
{"bond": "C-H", "radicals_formed": "COc1c[c]c(C2COC(=O)C2OC)cc1 + hydrogen atom, [H]", "bond_dissociation_enthalpy_kcal_per_mol": 111.7}
{"bond": "C-H", "radicals_formed": "COc1[c]cc(C2COC(=O)C2OC)cc1 + hydrogen atom, [H]", "bond_dissociation_enthalpy_kcal_per_mol": 113.3}

**CC(C)CC(CO)c1ccc(N)cc1**

{"bond": "C-C", "radicals_formed": "CC(C)C[CH]c1ccc(N)cc1 + [CH2]O", "bond_dissociation_enthalpy_kcal_per_mol": 73.8}
{"bond": "C-C", "radicals_formed": "[CH2]C(C)C + Nc1ccc([CH]CO)cc1", "bond_dissociation_enthalpy_kcal_per_mol": 77.6}
{"bond": "C-C", "radicals_formed": "isopropyl radical, C[CH]C + [CH2]C(CO)c1ccc(N)cc1", "bond_dissociation_enthalpy_kcal_per_mol": 87.1}
{"bond": "C-C", "radicals_formed": "methyl radical, [CH3] + C[CH]CC(CO)c1ccc(N)cc1", "bond_dissociation_enthalpy_kcal_per_mol": 87.7}
{"bond": "C-H", "radicals_formed": "CC(C)C[C](CO)c1ccc(N)cc1 + hydrogen atom, [H]", "bond_dissociation_enthalpy_kcal_per_mol": 87.7}
{"bond": "N-H", "radicals_formed": "CC(C)CC(CO)c1ccc([NH])cc1 + hydrogen atom, [H]", "bond_dissociation_enthalpy_kcal_per_mol": 90.5}
{"bond": "C-O", "radicals_formed": "[CH2]C(CC(C)C)c1ccc(N)cc1 + hydroxyl radical, [OH]", "bond_dissociation_enthalpy_kcal_per_mol": 95.0}
{"bond": "C-H", "radicals_formed": "C[C](C)CC(CO)c1ccc(N)cc1 + hydrogen atom, [H]", "bond_dissociation_enthalpy_kcal_per_mol": 95.6}
{"bond": "C-H", "radicals_formed": "CC(C)CC([CH]O)c1ccc(N)cc1 + hydrogen atom, [H]", "bond_dissociation_enthalpy_kcal_per_mol": 96.3}
{"bond": "C-H", "radicals_formed": "CC(C)[CH]C(CO)c1ccc(N)cc1 + hydrogen atom, [H]", "bond_dissociation_enthalpy_kcal_per_mol": 98.2}
{"bond": "C-H", "radicals_formed": "[CH2]C(C)CC(CO)c1ccc(N)cc1 + hydrogen atom, [H]", "bond_dissociation_enthalpy_kcal_per_mol": 101.6}
{"bond": "C-C", "radicals_formed": "CC(C)C[CH]CO + Nc1cc[c]cc1", "bond_dissociation_enthalpy_kcal_per_mol": 103.3}
{"bond": "C-N", "radicals_formed": "CC(C)CC(CO)c1cc[c]cc1 + amino radical, [NH2]", "bond_dissociation_enthalpy_kcal_per_mol": 104.2}
{"bond": "O-H", "radicals_formed": "CC(C)CC(C[O])c1ccc(N)cc1 + hydrogen atom, [H]", "bond_dissociation_enthalpy_kcal_per_mol": 105.2}
{"bond": "C-H", "radicals_formed": "CC(C)CC(CO)c1[c]cc(N)cc1 + hydrogen atom, [H]", "bond_dissociation_enthalpy_kcal_per_mol": 111.1}
{"bond": "C-H", "radicals_formed": "CC(C)CC(CO)c1c[c]c(N)cc1 + hydrogen atom, [H]", "bond_dissociation_enthalpy_kcal_per_mol": 112.4}

**C#CCC#CCCC**

{"bond": "C-C", "radicals_formed": "C#CCC#C[CH2] + ethyl radical, [CH2]C", "bond_dissociation_enthalpy_kcal_per_mol": 78.2}
{"bond": "C-H", "radicals_formed": "C#C[CH]C#CCCC + hydrogen atom, [H]", "bond_dissociation_enthalpy_kcal_per_mol": 80.2}
{"bond": "C-H", "radicals_formed": "C#CCC#C[CH]CC + hydrogen atom, [H]", "bond_dissociation_enthalpy_kcal_per_mol": 89.5}
{"bond": "C-C", "radicals_formed": "C#CCC#CC[CH2] + methyl radical, [CH3]", "bond_dissociation_enthalpy_kcal_per_mol": 90.8}
{"bond": "C-H", "radicals_formed": "C#CCC#CC[CH]C + hydrogen atom, [H]", "bond_dissociation_enthalpy_kcal_per_mol": 99.8}
{"bond": "C-H", "radicals_formed": "C#CCC#CCC[CH2] + hydrogen atom, [H]", "bond_dissociation_enthalpy_kcal_per_mol": 101.7}
{"bond": "C-C", "radicals_formed": "C#C[CH2] + [C]#CCCC", "bond_dissociation_enthalpy_kcal_per_mol": 110.4}
{"bond": "C-C", "radicals_formed": "[C]#C + [CH2]C#CCCC", "bond_dissociation_enthalpy_kcal_per_mol": 110.7}
{"bond": "C-C", "radicals_formed": "[C]#CCC#C + [CH2]CC", "bond_dissociation_enthalpy_kcal_per_mol": 125.4}
{"bond": "C-H", "radicals_formed": "[C]#CCC#CCCC + hydrogen atom, [H]", "bond_dissociation_enthalpy_kcal_per_mol": 133.4}

**CC(C)(C)C1COC(OS(C)(=O)=O)C1**

{"bond": "C-S", "radicals_formed": "CC(C)(C)C1COC(O[S](=O)=O)C1 + methyl radical, [CH3]", "bond_dissociation_enthalpy_kcal_per_mol": 79.1}
{"bond": "O-S", "radicals_formed": "CC(C)(C)C1COC([O])C1 + C[S](=O)=O", "bond_dissociation_enthalpy_kcal_per_mol": 82.4}
{"bond": "C-C", "radicals_formed": "tert-butyl radical, C[C](C)C + CS(=O)(=O)OC1C[CH]CO1", "bond_dissociation_enthalpy_kcal_per_mol": 84.4}
{"bond": "C-C", "radicals_formed": "methyl radical, [CH3] + C[C](C)C1COC(OS(C)(=O)=O)C1", "bond_dissociation_enthalpy_kcal_per_mol": 87.2}
{"bond": "C-O", "radicals_formed": "CC(C)(C)C1C[CH]OC1 + CS([O])(=O)=O", "bond_dissociation_enthalpy_kcal_per_mol": 92.9}
{"bond": "C-H", "radicals_formed": "CC(C)(C)C1[CH]OC(OS(C)(=O)=O)C1 + hydrogen atom, [H]", "bond_dissociation_enthalpy_kcal_per_mol": 95.2}
{"bond": "C-H", "radicals_formed": "CC(C)(C)[C]1COC(OS(C)(=O)=O)C1 + hydrogen atom, [H]", "bond_dissociation_enthalpy_kcal_per_mol": 96.2}
{"bond": "C-H", "radicals_formed": "CC(C)(C)C1[CH]C(OS(C)(=O)=O)OC1 + hydrogen atom, [H]", "bond_dissociation_enthalpy_kcal_per_mol": 99.0}
{"bond": "C-H", "radicals_formed": "CC(C)(C)C1CO[C](OS(C)(=O)=O)C1 + hydrogen atom, [H]", "bond_dissociation_enthalpy_kcal_per_mol": 99.8}
{"bond": "C-H", "radicals_formed": "[CH2]C(C)(C)C1COC(OS(C)(=O)=O)C1 + hydrogen atom, [H]", "bond_dissociation_enthalpy_kcal_per_mol": 101.7}
{"bond": "C-H", "radicals_formed": "[CH2]S(=O)(=O)OC1CC(C(C)(C)C)CO1 + hydrogen atom, [H]", "bond_dissociation_enthalpy_kcal_per_mol": 104.8}

**COC(=O)c1cc(Br)n[nH]1**

{"bond": "C-Br", "radicals_formed": "COC(=O)c1c[c]n[nH]1 + bromine atom, [Br]", "bond_dissociation_enthalpy_kcal_per_mol": 84.8}
{"bond": "C-O", "radicals_formed": "methyl radical, [CH3] + [O]C(=O)c1cc(Br)n[nH]1", "bond_dissociation_enthalpy_kcal_per_mol": 91.3}
{"bond": "C-H", "radicals_formed": "[CH2]OC(=O)c1cc(Br)n[nH]1 + hydrogen atom, [H]", "bond_dissociation_enthalpy_kcal_per_mol": 99.7}
{"bond": "C-O", "radicals_formed": "methoxy radical, C[O] + O=[C]c1cc(Br)n[nH]1", "bond_dissociation_enthalpy_kcal_per_mol": 102.4}
{"bond": "N-H", "radicals_formed": "COC(=O)C1=CC(Br)=N[N]1 + hydrogen atom, [H]", "bond_dissociation_enthalpy_kcal_per_mol": 108.8}
{"bond": "C-C", "radicals_formed": "CO[C]=O + Brc1c[c][nH]n1", "bond_dissociation_enthalpy_kcal_per_mol": 114.7}
{"bond": "C-H", "radicals_formed": "COC(=O)c1[c]c(Br)n[nH]1 + hydrogen atom, [H]", "bond_dissociation_enthalpy_kcal_per_mol": 122.7}

**CC(N=[N+]=[N-])C1CO1**

{"bond": "C-N", "radicals_formed": "C[CH]C1CO1 + [N]=[N+]=[N-]", "bond_dissociation_enthalpy_kcal_per_mol": 70.0}
{"bond": "C-C", "radicals_formed": "methyl radical, [CH3] + [N-]=[N+]=N[CH]C1CO1", "bond_dissociation_enthalpy_kcal_per_mol": 81.1}
{"bond": "C-C", "radicals_formed": "C[CH]N=[N+]=[N-] + [CH]1CO1", "bond_dissociation_enthalpy_kcal_per_mol": 87.0}
{"bond": "C-H", "radicals_formed": "C[C](N=[N+]=[N-])C1CO1 + hydrogen atom, [H]", "bond_dissociation_enthalpy_kcal_per_mol": 89.9}
{"bond": "C-H", "radicals_formed": "CC(N=[N+]=[N-])[C]1CO1 + hydrogen atom, [H]", "bond_dissociation_enthalpy_kcal_per_mol": 102.5}
{"bond": "C-H", "radicals_formed": "[CH2]C(N=[N+]=[N-])C1CO1 + hydrogen atom, [H]", "bond_dissociation_enthalpy_kcal_per_mol": 103.4}
{"bond": "C-H", "radicals_formed": "CC(N=[N+]=[N-])C1[CH]O1 + hydrogen atom, [H]", "bond_dissociation_enthalpy_kcal_per_mol": 104.1}

**CCC(Cl)c1ccc(Cl)cc1**

{"bond": "C-Cl", "radicals_formed": "CC[CH]c1ccc(Cl)cc1 + chlorine atom, [Cl]", "bond_dissociation_enthalpy_kcal_per_mol": 72.6}
{"bond": "C-C", "radicals_formed": "ethyl radical, [CH2]C + Cl[CH]c1ccc(Cl)cc1", "bond_dissociation_enthalpy_kcal_per_mol": 76.6}
{"bond": "C-H", "radicals_formed": "CC[C](Cl)c1ccc(Cl)cc1 + hydrogen atom, [H]", "bond_dissociation_enthalpy_kcal_per_mol": 86.1}
{"bond": "C-C", "radicals_formed": "methyl radical, [CH3] + [CH2]C(Cl)c1ccc(Cl)cc1", "bond_dissociation_enthalpy_kcal_per_mol": 90.2}
{"bond": "C-Cl", "radicals_formed": "CCC(Cl)c1cc[c]cc1 + chlorine atom, [Cl]", "bond_dissociation_enthalpy_kcal_per_mol": 97.0}
{"bond": "C-H", "radicals_formed": "C[CH]C(Cl)c1ccc(Cl)cc1 + hydrogen atom, [H]", "bond_dissociation_enthalpy_kcal_per_mol": 97.9}
{"bond": "C-C", "radicals_formed": "CC[CH]Cl + Clc1cc[c]cc1", "bond_dissociation_enthalpy_kcal_per_mol": 101.0}
{"bond": "C-H", "radicals_formed": "[CH2]CC(Cl)c1ccc(Cl)cc1 + hydrogen atom, [H]", "bond_dissociation_enthalpy_kcal_per_mol": 101.8}
{"bond": "C-H", "radicals_formed": "CCC(Cl)c1[c]cc(Cl)cc1 + hydrogen atom, [H]", "bond_dissociation_enthalpy_kcal_per_mol": 113.1}
{"bond": "C-H", "radicals_formed": "CCC(Cl)c1c[c]c(Cl)cc1 + hydrogen atom, [H]", "bond_dissociation_enthalpy_kcal_per_mol": 114.5}

**C#Cc1cc2ccccc2[nH]1**

{"bond": "N-H", "radicals_formed": "C#CC1=Cc2ccccc2[N]1 + hydrogen atom, [H]", "bond_dissociation_enthalpy_kcal_per_mol": 93.2}
{"bond": "C-H", "radicals_formed": "C#Cc1cc2cc[c]cc2[nH]1 + hydrogen atom, [H]", "bond_dissociation_enthalpy_kcal_per_mol": 113.0}
{"bond": "C-H", "radicals_formed": "C#Cc1cc2c[c]ccc2[nH]1 + hydrogen atom, [H]", "bond_dissociation_enthalpy_kcal_per_mol": 113.1}
{"bond": "C-H", "radicals_formed": "C#Cc1cc2[c]cccc2[nH]1 + hydrogen atom, [H]", "bond_dissociation_enthalpy_kcal_per_mol": 113.2}
{"bond": "C-H", "radicals_formed": "C#Cc1cc2ccc[c]c2[nH]1 + hydrogen atom, [H]", "bond_dissociation_enthalpy_kcal_per_mol": 113.7}
{"bond": "C-H", "radicals_formed": "C#Cc1[c]c2ccccc2[nH]1 + hydrogen atom, [H]", "bond_dissociation_enthalpy_kcal_per_mol": 120.5}
{"bond": "C-H", "radicals_formed": "[C]#Cc1cc2ccccc2[nH]1 + hydrogen atom, [H]", "bond_dissociation_enthalpy_kcal_per_mol": 123.0}
{"bond": "C-C", "radicals_formed": "[C]#C + [c]1cc2ccccc2[nH]1", "bond_dissociation_enthalpy_kcal_per_mol": 147.0}